# Computed conformers of O=C1NC(=O)[C@@H](c2ccc([N+](=O)[O-])cc2)[C@H]1CO (isolated molecules, atoms numbered as in the SMILES, hydrogens last, ±0.1 kcal/mol)

conformer	shape	energy above the lowest (kcal/mol)
1	C4-C6-C7-C8 -157°; C9-C10-N11-O12 179°; C6-C16-C17-O18 59°; C16-C17-O18-H28 179°	0.00
2	C4-C6-C7-C8 44°; C9-C10-N11-O12 -179°; C6-C16-C17-O18 -172°; C16-C17-O18-H28 -57°; hydrogen bond O18-H···O1 2.14 Å	0.00
3	C4-C6-C7-C8 -147°; C9-C10-N11-O12 -1°; C6-C16-C17-O18 62°; C16-C17-O18-H28 89°	0.14
4	C4-C6-C7-C8 36°; C9-C10-N11-O12 179°; C6-C16-C17-O18 -69°; C16-C17-O18-H28 179°	0.87